Tautomers, calculated (isolated molecules, 298.15 K, ±0.5 kcal/mol)

tautomer A               tautomer B               ΔH (A to B) (kcal/mol)  ΔG (A to B) (kcal/mol)
C=C(O)c1ccc(C(C)C)o1     CC(=O)c1ccc(C(C)C)o1     -12.4                   -12.9
CC(C)=c1ccc(=C(C)O)o1    CC(=O)c1ccc(C(C)C)o1     -17.4                   -17.4
CC(=O)C1C=CC(=C(C)C)O1   CC(=O)c1ccc(C(C)C)o1     -15.5                   -15.2
C=C(O)C1C=CC(=C(C)C)O1   CC(=O)c1ccc(C(C)C)o1     -27.0                   -27.2
C=C(O)c1ccc(C(F)(F)F)o1  CC(=O)c1ccc(C(F)(F)F)o1  -11.1                   -11.6
C=C(O)c1ccc(C(N)=O)o1    CC(=O)c1ccc(C(N)=O)o1    -11.3                   -11.6
C=C(O)c1ccc(C(=N)O)o1    CC(=O)c1ccc(C(N)=O)o1    -22.8                   -24.0
CC(=O)c1ccc(C(=N)O)o1    CC(=O)c1ccc(C(N)=O)o1    -11.6                   -12.2